Calculated conformers (isolated molecules, atoms numbered as in the SMILES, hydrogens last, machine-learned potential, ±0.4 kJ/mol)

CC(=O)CC(=O)C(C)(C)C

conformer  shape                                                 relative energy (kJ/mol)
1          C1-C2-C4-C5 -77°; C2-C4-C5-O6 72°; C4-C5-C7-C8 177°   0.00
2          C1-C2-C4-C5 76°; C2-C4-C5-O6 -97°; C4-C5-C7-C8 146°   3.62
3          C1-C2-C4-C5 -64°; C2-C4-C5-O6 -18°; C4-C5-C7-C8 -77°  5.03

C=C[C@@H](CC(C)=O)N/C=C\CN

conformer  shape                                                                                                                      relative energy (kJ/mol)
1          C1-C2-C3-C4 118°; C2-C3-C4-C5 63°; C3-C4-C5-C6 103°; C2-C3-N8-C9 60°; C3-N8-C9-C10 156°; hydrogen bond N8-H···N12 2.10 Å   0.00
2          C1-C2-C3-C4 109°; C2-C3-C4-C5 -66°; C3-C4-C5-C6 119°; C2-C3-N8-C9 62°; C3-N8-C9-C10 145°; hydrogen bond N8-H···N12 2.16 Å  1.44
3          C1-C2-C3-C4 113°; C2-C3-C4-C5 -176°; C3-C4-C5-C6 171°; C2-C3-N8-C9 59°; C3-N8-C9-C10 150°; hydrogen bond N8-H···O7 2.15 Å  2.30
4          C1-C2-C3-C4 119°; C2-C3-C4-C5 64°; C3-C4-C5-C6 103°; C2-C3-N8-C9 58°; C3-N8-C9-C10 145°; hydrogen bond N8-H···N12 2.17 Å   3.80
5          C1-C2-C3-C4 121°; C2-C3-C4-C5 176°; C3-C4-C5-C6 53°; C2-C3-N8-C9 62°; C3-N8-C9-C10 -150°                                   6.19

NN(c1cc(Br)ccc1OC(=O)c1nn[nH]n1)C(F)F

conformer  shape                                                                                               relative energy (kJ/mol)
1          H21-N1-N2-C3 101°; N1-N2-C3-C4 -125°; C8-C9-O10-C11 77°; C9-O10-C11-O12 -15°; O10-C11-C13-N14 -28°  0.00
2          H21-N1-N2-C3 46°; N1-N2-C3-C4 129°; C8-C9-O10-C11 66°; C9-O10-C11-O12 -10°; O10-C11-C13-N14 175°    1.16
3          H21-N1-N2-C3 73°; N1-N2-C3-C4 112°; C8-C9-O10-C11 101°; C9-O10-C11-O12 -15°; O10-C11-C13-N14 165°   1.95
4          H21-N1-N2-C3 -142°; N1-N2-C3-C4 43°; C8-C9-O10-C11 -81°; C9-O10-C11-O12 3°; O10-C11-C13-N14 -173°   3.77
5          H21-N1-N2-C3 68°; N1-N2-C3-C4 21°; C8-C9-O10-C11 -106°; C9-O10-C11-O12 11°; O10-C11-C13-N14 -168°   6.84

Clc1ccc(C[SiH2]c2ccccc2)cc1

conformer  shape                                                    relative energy (kJ/mol)
1          C4-C5-C6-Si7 84°; C5-C6-Si7-C8 56°; C6-Si7-C8-C9 -80°    0.00
2          C4-C5-C6-Si7 -84°; C5-C6-Si7-C8 -54°; C6-Si7-C8-C9 -93°  0.07
3          C4-C5-C6-Si7 88°; C5-C6-Si7-C8 60°; C6-Si7-C8-C9 93°     0.20
4          C4-C5-C6-Si7 -86°; C5-C6-Si7-C8 59°; C6-Si7-C8-C9 86°    0.33
5          C4-C5-C6-Si7 88°; C5-C6-Si7-C8 -180°; C6-Si7-C8-C9 -88°  5.31

C=C[C@@H](OC/C=C/C#CC)[N+](=O)[O-]

conformer  shape                                                                                         relative energy (kJ/mol)
1          C1-C2-C3-O4 5°; C2-C3-O4-C5 -165°; C3-O4-C5-C6 70°; O4-C5-C6-C7 -120°; C2-C3-N11-O12 69°      0.00
2          C1-C2-C3-O4 137°; C2-C3-O4-C5 -174°; C3-O4-C5-C6 67°; O4-C5-C6-C7 -117°; C2-C3-N11-O12 92°    1.42
3          C1-C2-C3-O4 136°; C2-C3-O4-C5 -175°; C3-O4-C5-C6 65°; O4-C5-C6-C7 -117°; C2-C3-N11-O12 -84°   1.43
4          C1-C2-C3-O4 4°; C2-C3-O4-C5 -167°; C3-O4-C5-C6 -179°; O4-C5-C6-C7 -122°; C2-C3-N11-O12 72°    3.55
5          C1-C2-C3-O4 136°; C2-C3-O4-C5 -174°; C3-O4-C5-C6 179°; O4-C5-C6-C7 -123°; C2-C3-N11-O12 -87°  5.80

CC(=O)NCC(O)(O)C=O

conformer  shape                                                                                                                                                        relative energy (kJ/mol)
1          C1-C2-N4-C5 176°; C2-N4-C5-C6 80°; N4-C5-C6-O7 178°; C5-C6-O7-H17 143°; C5-C6-O8-H18 -7°; hydrogen bond O8-H···O3 1.82 Å                                     0.00
2          C1-C2-N4-C5 178°; C2-N4-C5-C6 70°; N4-C5-C6-O7 -77°; C5-C6-O7-H17 29°; C5-C6-O8-H18 -158°; hydrogen bond O7-H···O3 1.75 Å                                    3.84
3          C1-C2-N4-C5 -179°; C2-N4-C5-C6 83°; N4-C5-C6-O7 -179°; C5-C6-O7-H17 -158°; C5-C6-O8-H18 -126°; hydrogen bond O8-H···O10 1.97 Å                               5.27
4          C1-C2-N4-C5 -173°; C2-N4-C5-C6 -83°; N4-C5-C6-O7 174°; C5-C6-O7-H17 140°; C5-C6-O8-H18 23°; hydrogen bond O7-H···O10 2.10 Å; hydrogen bond O8-H···O3 1.90 Å  9.76
5          C1-C2-N4-C5 179°; C2-N4-C5-C6 87°; N4-C5-C6-O7 52°; C5-C6-O7-H17 156°; C5-C6-O8-H18 126°; hydrogen bond O8-H···O10 1.97 Å                                    10.92